**Bond dissociation enthalpy by substituent, calculated (isolated molecules, 298.15 K, machine-learned potential, ±2 kJ/mol)**

substituent  molecule                  product                           bond dissociation enthalpy (kJ/mol)
tert-butyl   CC(C)(C)c1ccnc(Br)c1      CC(C)(C)c1[c]cnc(Br)c1 + [H]      472.6
aminomethyl  NCc1ccnc(Br)c1            NCc1[c]cnc(Br)c1 + [H]            476.7
cyano        N#Cc1ccnc(Br)c1           N#Cc1[c]cnc(Br)c1 + [H]           485.3
formyl       O=Cc1ccnc(Br)c1           O=Cc1[c]cnc(Br)c1 + [H]           487.0
nitro        O=[N+]([O-])c1ccnc(Br)c1  O=[N+]([O-])c1[c]cnc(Br)c1 + [H]  490.1